Computed reaction enthalpies from bond strengths (gas phase, 298.15 K, bond dissociation enthalpies in kJ/mol, from a machine-learned potential, ±1.8 kJ/mol):

O=C=C(O)CF + ammonia, N → hydroxylamine, NO + O=C=CCF: ΔH 124.8 kJ/mol
  broken: O-C in O=C=C(O)CF 372.5, N-H in ammonia, N 448.6
  formed: O-N in hydroxylamine, NO 265.9, C-H in O=C=CCF 430.4